Enthalpies of isomers of C10H7ClFNO2 (calculated, gas phase, 298.15 K, machine-learned potential, ±0.2 kcal/mol):

| isomer | relative enthalpy (kcal/mol) |
| --- | --- |
| O=C1NC(=O)[C@@H](c2ccc(F)cc2)[C@@H]1Cl | 0.0 |
| O=C1NC(=O)[C@@H](c2ccc(F)cc2)[C@H]1Cl | 1.2 |